**Dissociation curves, calculated (isolated molecules, molecules kept rigid in the shapes that they have in contact, zero with the same shapes far apart, ±0.1 kcal/mol)**

**Oc1ccccn1 (2-hydroxypyridine) and BrBr (bromine), N···Br**

distance (Å): energy (kcal/mol)
- 2.08: -2.7
- 2.28: -8.3
- 2.48: -9.6
- 2.68: -9.0
- 2.88: -7.7
- 3.18: -5.5
- 3.48: -3.8
- 3.98: -2.0
- 4.48: -1.1
- 5.48: -0.3
- 6.48: -0.1
- 8.48: 0.0

**C#C (acetylene) and C=CC=O (acrolein), C···O**

- 2.77: -1.1
- 2.97: -3.2
- 3.17: -3.6
- 3.37: -3.4
- 3.57: -2.9
- 3.87: -2.2
- 4.17: -1.6
- 4.67: -1.0
- 5.17: -0.6
- 6.17: -0.3
- 7.17: -0.1
- 9.17: 0.0

**C=C/C=C(/C)F and N#Cc1ccccc1 (benzonitrile), C···C**

- 2.93: -2.3
- 3.13: -4.8
- 3.33: -5.3
- 3.53: -5.0
- 3.73: -4.4
- 4.03: -3.4
- 4.33: -2.5
- 4.83: -1.5
- 5.33: -1.0
- 6.33: -0.5
- 7.33: -0.3
- 9.33: -0.1

**O=C1NC[C@@H]1Br and O=c1cccc[nH]1 (2-pyridone), H···O**

- 1.39: -7.2
- 1.59: -17.2
- 1.79: -19.3
- 1.99: -18.2
- 2.19: -15.9
- 2.49: -12.3
- 2.79: -9.3
- 3.29: -5.9
- 3.79: -3.9
- 4.79: -1.9
- 5.79: -1.1
- 7.79: -0.5

**C[SiH2]CC(=O)O and CC=O (acetaldehyde), O···C**

- 2.51: -4.0
- 2.71: -5.9
- 2.91: -6.4
- 3.11: -6.1
- 3.31: -5.5
- 3.61: -4.5
- 3.91: -3.6
- 4.41: -2.4
- 4.91: -1.6
- 5.91: -0.7
- 6.91: -0.4
- 8.91: -0.2

**COC=O (methyl formate) and C1CCOC1 (tetrahydrofuran), C···O**

- 2.72: -1.8
- 2.92: -4.3
- 3.12: -4.8
- 3.32: -4.5
- 3.52: -3.9
- 3.82: -3.0
- 4.12: -2.2
- 4.62: -1.3
- 5.12: -0.8
- 6.12: -0.4
- 7.12: -0.2
- 9.12: -0.1